Proton affinities, calculated (gas phase, 298.15 K, from a machine-learned potential, ±0.02 eV):

CC(=O)NCOC=COC(C)=O:

ion formed	atom	proton affinity (eV)
CC(=O)OC=COCNC(C)=[OH+]	O	9.515
CC(=O)NCOC=COC(C)=[OH+]	O	9.277
CC(=O)NCOC=C[OH+]C(C)=O	O	8.101

CC(=O)OCNC(=O)CC=O:

ion formed	atom	proton affinity (eV)
CC(=O)OCNC(=[OH+])CC=O	O	9.455